# Bonds broken and formed, computed (gas phase, 298.15 K, bond dissociation enthalpies in kcal/mol, ±0.5 kcal/mol)

OCc1nsnc1F + methane (C) → fluoromethane (CF) + OCc1cnsn1: ΔH 6.7 kcal/mol
  broken: F-C in OCc1nsnc1F 125.5, C-H in methane (C) 104.7
  formed: F-C in fluoromethane (CF) 110.3, C-H in OCc1cnsn1 113.2

OCn1ccnc1 + chloromethane (CCl) → methane (C) + OCn1cnc(Cl)c1: ΔH -3.6 kcal/mol
  broken: H-C in OCn1ccnc1 117.4, C-Cl in chloromethane (CCl) 83.6
  formed: H-C in methane (C) 104.7, C-Cl in OCn1cnc(Cl)c1 99.9